# Bond dissociation enthalpies of ClC1=CC2CCC1C2, calculated (isolated molecules, 298.15 K, ±0.5 kcal/mol)

{"bond": "C-H", "radicals_formed": "ClC1=[C]C2CCC1C2 + hydrogen atom ([H])", "bond_dissociation_enthalpy_kcal_per_mol": 116.0}
{"bond": "C-H", "radicals_formed": "ClC1=CC2CC[C]1C2 + hydrogen atom ([H])", "bond_dissociation_enthalpy_kcal_per_mol": 109.3}
{"bond": "C-H", "radicals_formed": "ClC1=C[C]2CCC1C2 + hydrogen atom ([H])", "bond_dissociation_enthalpy_kcal_per_mol": 108.0}
{"bond": "C-H", "radicals_formed": "ClC1=CC2[CH]C1CC2 + hydrogen atom ([H])", "bond_dissociation_enthalpy_kcal_per_mol": 104.8}
{"bond": "C-H", "radicals_formed": "ClC1=CC2C[CH]C1C2 + hydrogen atom ([H])", "bond_dissociation_enthalpy_kcal_per_mol": 99.7}
{"bond": "C-Cl", "radicals_formed": "chlorine atom ([Cl]) + [C]1=CC2CCC1C2", "bond_dissociation_enthalpy_kcal_per_mol": 99.6}
{"bond": "C-H", "radicals_formed": "ClC1=CC2[CH]CC1C2 + hydrogen atom ([H])", "bond_dissociation_enthalpy_kcal_per_mol": 99.5}